Bond lengths and angles of C#Cc1nc2ccccc2s1 (calculated, isolated molecules, atoms numbered as in the SMILES, hydrogens last)

{"bond": "C1#C2", "length_angstrom": 1.206}
{"bond": "C2-C3", "length_angstrom": 1.421}
{"bond": "C3:N4", "length_angstrom": 1.299}
{"bond": "N4:C5", "length_angstrom": 1.381}
{"bond": "C5:C6", "length_angstrom": 1.399}
{"bond": "C6:C7", "length_angstrom": 1.381}
{"bond": "C7:C8", "length_angstrom": 1.404}
{"bond": "C8:C9", "length_angstrom": 1.384}
{"bond": "C9:C10", "length_angstrom": 1.396}
{"bond": "C10:S11", "length_angstrom": 1.726}
{"bond": "S11:C3", "length_angstrom": 1.749}
{"bond": "C10:C5", "length_angstrom": 1.407}
{"bond": "C1-H12", "length_angstrom": 1.062}
{"bond": "C6-H13", "length_angstrom": 1.080}
{"bond": "C7-H14", "length_angstrom": 1.080}
{"bond": "C8-H15", "length_angstrom": 1.080}
{"bond": "C9-H16", "length_angstrom": 1.080}

{"angle": "C1-C2-C3", "value_degrees": 177.6}
{"angle": "C2-C3-N4", "value_degrees": 124.4}
{"angle": "C2-C3-S11", "value_degrees": 119.2}
{"angle": "N4-C3-S11", "value_degrees": 116.4}
{"angle": "C3-N4-C5", "value_degrees": 109.9}
{"angle": "N4-C5-C6", "value_degrees": 124.7}
{"angle": "N4-C5-C10", "value_degrees": 115.5}
{"angle": "C6-C5-C10", "value_degrees": 119.8}
{"angle": "C5-C6-C7", "value_degrees": 118.7}
{"angle": "C6-C7-C8", "value_degrees": 121.0}
{"angle": "C7-C8-C9", "value_degrees": 121.1}
{"angle": "C8-C9-C10", "value_degrees": 117.9}
{"angle": "C9-C10-S11", "value_degrees": 129.2}
{"angle": "C9-C10-C5", "value_degrees": 121.5}